**Conformers (calculated, gas phase, atoms numbered as in the SMILES, hydrogens last, from a machine-learned potential, ±0.1 kcal/mol)**

CO[C@@H]1C[C@H](O)CC[C@H]([Si](C)(C)C[N+](=O)[O-])C1:

conformer: shape | ΔE (kcal/mol)
1: C1-O2-C3-C4 -169°; C4-C5-O6-H25 18°; C8-C9-Si10-C11 -56°; C9-Si10-C13-N14 49°; Si10-C13-N14-O15 83°; hydrogen bond O6-H···O2 2.03 Å | 0.00
2: C1-O2-C3-C4 -71°; C4-C5-O6-H25 52°; C8-C9-Si10-C11 -75°; C9-Si10-C13-N14 -49°; Si10-C13-N14-O15 94° | 1.18
3: C1-O2-C3-C4 -156°; C4-C5-O6-H25 61°; C8-C9-Si10-C11 178°; C9-Si10-C13-N14 -170°; Si10-C13-N14-O15 94° | 2.17
4: C1-O2-C3-C4 -68°; C4-C5-O6-H25 -63°; C8-C9-Si10-C11 40°; C9-Si10-C13-N14 57°; Si10-C13-N14-O15 -96° | 2.21
5: C1-O2-C3-C4 -163°; C4-C5-O6-H25 -48°; C8-C9-Si10-C11 66°; C9-Si10-C13-N14 -55°; Si10-C13-N14-O15 98° | 2.31

CO[C@@H]1C[C@@H](O)O[C@@H]1B(O)O:

1: C1-O2-C3-C4 -80°; C4-C5-O6-H19 175°; O7-C8-B9-O10 171°; C8-B9-O10-H21 178°; C8-B9-O11-H22 -2°; hydrogen bond O11-H···O7 2.22 Å | 0.00
2: C1-O2-C3-C4 -82°; C4-C5-O6-H19 62°; O7-C8-B9-O10 174°; C8-B9-O10-H21 179°; C8-B9-O11-H22 -1°; hydrogen bond O11-H···O7 2.18 Å | 2.24
3: C1-O2-C3-C4 -78°; C4-C5-O6-H19 63°; O7-C8-B9-O10 174°; C8-B9-O10-H21 3°; C8-B9-O11-H22 -1°; hydrogen bond O11-H···O7 2.16 Å | 5.56
4: C1-O2-C3-C4 52°; C4-C5-O6-H19 174°; O7-C8-B9-O10 169°; C8-B9-O10-H21 175°; C8-B9-O11-H22 -180° | 8.45

CO[C@@H]1C[C@@H](O)O[C@H]1B(O)O:

1: C1-O2-C3-C4 -74°; C4-C5-O6-H19 175°; O7-C8-B9-O10 175°; C8-B9-O10-H21 -2°; C8-B9-O11-H22 0°; hydrogen bond O11-H···O7 2.29 Å | 0.00
2: C1-O2-C3-C4 -172°; C4-C5-O6-H19 -59°; O7-C8-B9-O10 32°; C8-B9-O10-H21 2°; C8-B9-O11-H22 -177°; hydrogen bond O10-H···O6 1.94 Å | 0.56
3: C1-O2-C3-C4 -79°; C4-C5-O6-H19 -174°; O7-C8-B9-O10 28°; C8-B9-O10-H21 0°; C8-B9-O11-H22 5°; hydrogen bond O10-H···O6 1.90 Å | 1.30
4: C1-O2-C3-C4 -74°; C4-C5-O6-H19 42°; O7-C8-B9-O10 8°; C8-B9-O10-H21 -4°; C8-B9-O11-H22 -179°; hydrogen bond O10-H···O7 2.18 Å | 1.93
5: C1-O2-C3-C4 -171°; C4-C5-O6-H19 179°; O7-C8-B9-O10 5°; C8-B9-O10-H21 180°; C8-B9-O11-H22 -179° | 8.19

CO[C@@H]1C[C@H](O)O[C@@H]1B(O)O:

1: C1-O2-C3-C4 -171°; C4-C5-O6-H19 177°; O7-C8-B9-O10 -30°; C8-B9-O10-H21 0°; C8-B9-O11-H22 178°; hydrogen bond O10-H···O6 1.86 Å | 0.00
2: C1-O2-C3-C4 -82°; C4-C5-O6-H19 -46°; O7-C8-B9-O10 -8°; C8-B9-O10-H21 1°; C8-B9-O11-H22 2°; hydrogen bond O6-H···O2 2.08 Å; hydrogen bond O10-H···O7 2.17 Å | 0.59
3: C1-O2-C3-C4 -71°; C4-C5-O6-H19 -81°; O7-C8-B9-O10 -173°; C8-B9-O10-H21 15°; C8-B9-O11-H22 -180°; hydrogen bond O6-H···O11 2.08 Å; hydrogen bond O10-H···O2 2.03 Å | 3.67
4: C1-O2-C3-C4 53°; C4-C5-O6-H19 -177°; O7-C8-B9-O10 64°; C8-B9-O10-H21 -180°; C8-B9-O11-H22 7°; hydrogen bond O11-H···O2 1.91 Å | 4.76
5: C1-O2-C3-C4 -82°; C4-C5-O6-H19 -55°; O7-C8-B9-O10 167°; C8-B9-O10-H21 177°; C8-B9-O11-H22 -179°; hydrogen bond O6-H···O2 2.16 Å | 5.41

CO[C@@H]1C[C@@H](OC(F)(F)F)[C@@H]2C[C@H](C)CN[C@@H]21:

1: C1-O2-C3-C4 -69°; C4-C5-O6-C7 -94°; C5-O6-C7-F8 -63°; C5 on C11 axial; C14 on C13 axial; C3 on C17 equatorial | 0.00
2: C1-O2-C3-C4 -70°; C4-C5-O6-C7 -160°; C5-O6-C7-F8 -65°; C5 on C11 axial; C14 on C13 axial; C3 on C17 equatorial | 0.86
3: C1-O2-C3-C4 -80°; C4-C5-O6-C7 -91°; C5-O6-C7-F8 177° | 2.23
4: C1-O2-C3-C4 -82°; C4-C5-O6-C7 -158°; C5-O6-C7-F8 59° | 2.32
5: C1-O2-C3-C4 -178°; C4-C5-O6-C7 -97°; C5-O6-C7-F8 -64°; C5 on C11 axial; C14 on C13 axial; C3 on C17 equatorial | 2.91

CO[C@@H]1C[C@@H](OC(F)(F)F)[C@H]2C[C@@H](C)CN[C@@H]21:

1: C1-O2-C3-C4 -81°; C4-C5-O6-C7 -98°; C5-O6-C7-F8 176°; C5 on C11 equatorial; C14 on C13 equatorial; C3 on C17 equatorial | 0.00
2: C1-O2-C3-C4 -149°; C4-C5-O6-C7 -100°; C5-O6-C7-F8 56°; C5 on C11 equatorial; C14 on C13 equatorial; C3 on C17 equatorial | 0.57
3: C1-O2-C3-C4 -163°; C4-C5-O6-C7 -94°; C5-O6-C7-F8 176°; C5 on C11 equatorial; C14 on C13 equatorial; C3 on C17 equatorial | 1.57
4: C1-O2-C3-C4 -80°; C4-C5-O6-C7 -99°; C5-O6-C7-F8 56°; C5 on C11 equatorial; C14 on C13 equatorial; C3 on C17 equatorial | 2.57